# Acidities, calculated (gas phase, 298.15 K, ±0.4 kcal/mol)

## CN

ion formed: atom | deprotonation enthalpy (kcal/mol)
C[NH-]: N | 402.6

## CN(C)CN

CN(C)C[NH-]: N | 391.8

## CP(C)CN

CP(C)C[NH-]: N | 386.0

## Cc1ccc(CN)cc1

Cc1ccc(C[NH-])cc1: N | 390.8

## N#CCN

N#C[CH-]N: C | 376.0
N#CC[NH-]: N | 380.7

## N#Cc1ccc(CN)cc1

N#Cc1ccc(C[NH-])cc1: N | 379.7